Computed conformers (isolated molecules, atoms numbered as in the SMILES, hydrogens last, from a machine-learned potential, ±0.1 kcal/mol)

CP(C)[C@@H]1CNC[C@H]2c3ccncc3[C@H]12:

conformer: shape; energy above the lowest (kcal/mol)
- 1: C1-P2-C4-C5 -63°; 0.00
- 2: C1-P2-C4-C5 83°; 1.89
- 3: C1-P2-C4-C5 83°; 1.94
- 4: C1-P2-C4-C5 -46°; 2.02

OC/C=C\B(O)O:

conformer: shape | energy above the lowest (kcal/mol)
- 1: H8-O1-C2-C3 52°; O1-C2-C3-C4 57°; C3-C4-B5-O6 158°; C4-B5-O6-H13 -180°; C4-B5-O7-H14 -5°; hydrogen bond O7-H···O1 1.79 Å | 0.00
- 2: H8-O1-C2-C3 172°; O1-C2-C3-C4 66°; C3-C4-B5-O6 154°; C4-B5-O6-H13 179°; C4-B5-O7-H14 -5°; hydrogen bond O7-H···O1 1.83 Å | 1.08
- 3: H8-O1-C2-C3 53°; O1-C2-C3-C4 61°; C3-C4-B5-O6 153°; C4-B5-O6-H13 -2°; C4-B5-O7-H14 -4°; hydrogen bond O7-H···O1 1.82 Å | 2.69

CC(C)(C)n1nnc(C(=O)O)n1:

- 1: C1-C2-N5-N6 120°; N7-C8-C9-O10 180°; C8-C9-O11-H22 0°; hydrogen bond O11-H···N7 2.13 Å | 0.00
- 2: C1-C2-N5-N6 121°; N7-C8-C9-O10 179°; C8-C9-O11-H22 -180° | 0.71
- 3: C1-C2-N5-N6 85°; N7-C8-C9-O10 0°; C8-C9-O11-H22 -180° | 1.26
- 4: C1-C2-N5-N6 157°; N7-C8-C9-O10 1°; C8-C9-O11-H22 0°; hydrogen bond O11-H···N12 2.16 Å | 2.50